Calculated positions (Å), a relaxed molecule. Atoms in the order of the SMILES, hydrogens last

## Fc1ccc([C@H]2C[C@@H]2c2ccncc2)cc1

atom x y z
F1 -2.570 3.741 -3.443
C2 -1.928 3.016 -2.513
C3 -1.941 3.451 -1.201
C4 -1.277 2.689 -0.245
C5 -0.611 1.516 -0.595
C6 0.123 0.721 0.430
C7 -0.539 0.354 1.719
C8 -0.273 -0.717 0.686
C9 0.760 -1.748 0.917
C10 0.597 -3.036 0.412
C11 1.584 -3.989 0.634
N12 2.707 -3.754 1.315
C13 2.858 -2.518 1.799
C14 1.932 -1.497 1.631
C15 -0.620 1.112 -1.931
C16 -1.279 1.857 -2.901
H17 -2.462 4.360 -0.943
H18 -1.278 3.010 0.787
H19 1.190 0.904 0.480
H20 0.060 0.330 2.618
H21 -1.567 0.654 1.856
H22 -1.138 -1.060 0.135
H23 -0.290 -3.298 -0.149
H24 1.465 -4.992 0.245
H25 3.771 -2.333 2.350
H26 2.133 -0.525 2.058
H27 -0.109 0.200 -2.213
H28 -1.297 1.554 -3.937